Electron affinities of radicals (computed, isolated molecules, 298.15 K, ±0.5 kcal/mol)

radical,anion,electron affinity (kcal/mol)
O=C(O)N(O)[S],O=C(O)N(O)[S-],58.8
[O]C(=O)N(OC(F)(F)F)c1ccco1,O=C([O-])N(OC(F)(F)F)c1ccco1,99.6